Enthalpies of isomers (calculated, isolated molecules, 298.15 K, ±0.8 kJ/mol):

C8H10O:

| isomer | ΔH relative to the lowest isomer listed (kJ/mol) |
| --- | --- |
| C#CC/C=C\COC=C | 10.6 |
| C#CC/C=C/COC=C | 0.0 |

C5H7F2NO:

| isomer | ΔH relative to the lowest isomer listed (kJ/mol) |
| --- | --- |
| C[C@H]1NC(=O)[C@H]1C(F)F | 7.9 |
| C[C@H]1NC(=O)[C@@H]1C(F)F | 0.0 |

C14H16F4N2O:

| isomer | ΔH relative to the lowest isomer listed (kJ/mol) |
| --- | --- |
| NCc1cc([C@H](F)C(=O)[C@]2(F)CCNC2)ccc1C(F)F | 4.2 |
| NCc1cc([C@H](F)C(=O)[C@@]2(F)CCNC2)ccc1C(F)F | 0.0 |